Calculated reaction enthalpies from bond strengths (gas phase, 298.15 K, bond dissociation enthalpies in kJ/mol, machine-learned potential, ±1.8 kJ/mol)

C1C2CC12 + CCl → C + ClC1C2CC12
Broken: H-C in C1C2CC12 421.0, C-Cl in CCl 349.7
Formed: H-C in C 438.0, C-Cl in ClC1C2CC12 361.5
ΔH = 770.7 - 799.5 = -28.8 kJ/mol